Computed interaction energies of NCCOC=O and C=C, C···C (gas phase, molecules kept rigid in the shapes that they have in contact, zero with the same shapes far apart, ±0.4 kJ/mol):

distance (Å)  energy (kJ/mol)
3.07          -8.4
3.27          -12.1
3.47          -13.0
3.67          -12.4
3.87          -11.2
4.17          -9.1
4.47          -7.0
4.97          -4.3
5.47          -2.4
6.47          -0.7
7.47          -0.2
9.47          0.0